Conformers (computed, gas phase, atoms numbered as in the SMILES, hydrogens last, ±0.1 kcal/mol)

**O=C(/C=C(/O)c1ccccc1)CC1CC1**

conformer	shape	energy above the lowest (kcal/mol)
1	O1-C2-C3-C4 -3°; C3-C4-O5-H17 -171°; C3-C4-C6-C7 54°; O1-C2-C12-C13 6°; C2-C12-C13-C14 87°	0.00
2	O1-C2-C3-C4 7°; C3-C4-O5-H17 -171°; C3-C4-C6-C7 -132°; O1-C2-C12-C13 -107°; C2-C12-C13-C14 147°	0.02
3	O1-C2-C3-C4 15°; C3-C4-O5-H17 -170°; C3-C4-C6-C7 51°; O1-C2-C12-C13 -107°; C2-C12-C13-C14 76°	0.05
4	O1-C2-C3-C4 6°; C3-C4-O5-H17 -171°; C3-C4-C6-C7 -132°; O1-C2-C12-C13 -90°; C2-C12-C13-C14 -85°	0.38
5	O1-C2-C3-C4 6°; C3-C4-O5-H17 -180°; C3-C4-C6-C7 -89°; O1-C2-C12-C13 -4°; C2-C12-C13-C14 -87°	0.70

**O=C(/C=C(\O)c1ccccc1)CC1CC1**

conformer	shape	energy above the lowest (kcal/mol)
1	O1-C2-C3-C4 0°; C3-C4-O5-H17 0°; C3-C4-C6-C7 -171°; O1-C2-C12-C13 -102°; C2-C12-C13-C14 148°; hydrogen bond O5-H···O1 1.61 Å	0.00
2	O1-C2-C3-C4 1°; C3-C4-O5-H17 0°; C3-C4-C6-C7 161°; O1-C2-C12-C13 -110°; C2-C12-C13-C14 78°; hydrogen bond O5-H···O1 1.62 Å	0.02
3	O1-C2-C3-C4 1°; C3-C4-O5-H17 0°; C3-C4-C6-C7 -17°; O1-C2-C12-C13 -88°; C2-C12-C13-C14 -85°; hydrogen bond O5-H···O1 1.61 Å	0.03
4	O1-C2-C3-C4 -1°; C3-C4-O5-H17 0°; C3-C4-C6-C7 -162°; O1-C2-C12-C13 129°; C2-C12-C13-C14 162°; hydrogen bond O5-H···O1 1.62 Å	0.06
5	O1-C2-C3-C4 -1°; C3-C4-O5-H17 0°; C3-C4-C6-C7 -162°; O1-C2-C12-C13 -7°; C2-C12-C13-C14 -157°; hydrogen bond O5-H···O1 1.63 Å	0.08

**O=C(/C=C(/O)c1ccccc1)C[C@H]1CO1**

conformer	shape	energy above the lowest (kcal/mol)
1	O1-C2-C3-C4 156°; C3-C4-O5-H17 166°; C3-C4-C6-C7 134°; O1-C2-C12-C13 -42°; C2-C12-C13-C14 -151°	0.00
2	O1-C2-C3-C4 -2°; C3-C4-O5-H17 -171°; C3-C4-C6-C7 53°; O1-C2-C12-C13 -115°; C2-C12-C13-C14 -153°	0.37
3	O1-C2-C3-C4 4°; C3-C4-O5-H17 172°; C3-C4-C6-C7 128°; O1-C2-C12-C13 -30°; C2-C12-C13-C14 -154°	0.67
4	O1-C2-C3-C4 -175°; C3-C4-O5-H17 5°; C3-C4-C6-C7 -120°; O1-C2-C12-C13 -17°; C2-C12-C13-C14 96°	0.85

**O=C(/C=C(\O)c1ccccc1)C[C@H]1CO1**

conformer	shape	energy above the lowest (kcal/mol)
1	O1-C2-C3-C4 1°; C3-C4-O5-H17 0°; C3-C4-C6-C7 -16°; O1-C2-C12-C13 -122°; C2-C12-C13-C14 -150°; hydrogen bond O5-H···O1 1.63 Å	0.00
2	O1-C2-C3-C4 1°; C3-C4-O5-H17 0°; C3-C4-C6-C7 -14°; O1-C2-C12-C13 6°; C2-C12-C13-C14 96°; hydrogen bond O5-H···O1 1.63 Å	0.74
3	O1-C2-C3-C4 0°; C3-C4-O5-H17 0°; C3-C4-C6-C7 162°; O1-C2-C12-C13 -51°; C2-C12-C13-C14 -151°; hydrogen bond O5-H···O1 1.61 Å	0.85
4	O1-C2-C3-C4 0°; C3-C4-O5-H17 0°; C3-C4-C6-C7 -158°; O1-C2-C12-C13 71°; C2-C12-C13-C14 93°; hydrogen bond O5-H···O1 1.61 Å	1.01
5	O1-C2-C3-C4 1°; C3-C4-O5-H17 0°; C3-C4-C6-C7 165°; O1-C2-C12-C13 -92°; C2-C12-C13-C14 89°; hydrogen bond O5-H···O1 1.61 Å	1.16

**O=C(/C=C(/O)c1ccccc1)CCCl**

conformer	shape	energy above the lowest (kcal/mol)
1	O1-C2-C3-C4 0°; C3-C4-O5-H16 171°; C3-C4-C6-C7 129°; O1-C2-C12-C13 -2°; C2-C12-C13-Cl14 179°	0.00
2	O1-C2-C3-C4 -1°; C3-C4-O5-H16 172°; C3-C4-C6-C7 -54°; O1-C2-C12-C13 -27°; C2-C12-C13-Cl14 -73°	0.73
3	O1-C2-C3-C4 -160°; C3-C4-O5-H16 8°; C3-C4-C6-C7 46°; O1-C2-C12-C13 -41°; C2-C12-C13-Cl14 -70°	0.74
4	O1-C2-C3-C4 -178°; C3-C4-O5-H16 -176°; C3-C4-C6-C7 -106°; O1-C2-C12-C13 -7°; C2-C12-C13-Cl14 180°	0.74
5	O1-C2-C3-C4 149°; C3-C4-O5-H16 -8°; C3-C4-C6-C7 138°; O1-C2-C12-C13 -42°; C2-C12-C13-Cl14 176°	0.79

**O=C(/C=C(\O)c1ccccc1)CCCl**

conformer	shape	energy above the lowest (kcal/mol)
1	O1-C2-C3-C4 0°; C3-C4-O5-H16 0°; C3-C4-C6-C7 -17°; O1-C2-C12-C13 -4°; C2-C12-C13-Cl14 180°; hydrogen bond O5-H···O1 1.63 Å	0.00
2	O1-C2-C3-C4 1°; C3-C4-O5-H16 0°; C3-C4-C6-C7 166°; O1-C2-C12-C13 -45°; C2-C12-C13-Cl14 -69°; hydrogen bond O5-H···O1 1.61 Å	0.17
3	O1-C2-C3-C4 2°; C3-C4-O5-H16 0°; C3-C4-C6-C7 -20°; O1-C2-C12-C13 -128°; C2-C12-C13-Cl14 61°; hydrogen bond O5-H···O1 1.62 Å	1.63
4	O1-C2-C3-C4 -2°; C3-C4-O5-H16 1°; C3-C4-C6-C7 -172°; O1-C2-C12-C13 123°; C2-C12-C13-Cl14 -60°; hydrogen bond O5-H···O1 1.62 Å	1.72